**Calculated dissociation curves (gas phase, molecules kept rigid in the shapes that they have in contact, zero with the same shapes far apart, machine-learned potential, ±0.4 kJ/mol)**

**Brc1cnco1 and 2-pyridone, O=c1cccc[nH]1, N···H**

distance (Å),interaction energy (kJ/mol)
1.56,-19
1.76,-44
1.96,-49
2.16,-46
2.36,-40
2.66,-31
2.96,-23
3.46,-14
3.96,-9
4.96,-4
5.96,-2
7.96,-1

**C[C@@H](O)F and fluorobenzene, Fc1ccccc1, C···C**

distance (Å),interaction energy (kJ/mol)
3.17,-8
3.37,-16
3.57,-18
3.77,-17
3.97,-15
4.27,-12
4.57,-9
5.07,-5
5.57,-3
6.57,-1
7.57,-1
9.57,0

**F[C@@H]1O[C@@H]1Br and ammonia, N, C···N**

distance (Å),interaction energy (kJ/mol)
2.84,-9
3.04,-17
3.24,-19
3.44,-18
3.64,-16
3.94,-13
4.24,-10
4.74,-6
5.24,-4
6.24,-2
7.24,-1
9.24,-1

**methylamine, CN and acetic acid, CC(=O)O, N···H**

distance (Å),interaction energy (kJ/mol)
1.33,-17
1.53,-49
1.73,-56
1.93,-52
2.13,-45
2.43,-33
2.73,-24
3.23,-13
3.73,-8
4.73,-3
5.73,-1
7.73,0

**C#CN and methanethiol, CS, H···S**

distance (Å),interaction energy (kJ/mol)
2.17,-11
2.37,-20
2.57,-22
2.77,-21
2.97,-18
3.27,-14
3.57,-11
4.07,-6
4.57,-4
5.57,-2
6.57,-1
8.57,0

**O=C[C@@H]1CC1=O and thiophene, c1ccsc1, C···C**

distance (Å),interaction energy (kJ/mol)
3.23,-7
3.43,-14
3.63,-16
3.83,-15
4.03,-13
4.33,-10
4.63,-8
5.13,-5
5.63,-3
6.63,-1
7.63,-1
9.63,0